Computed geometry (isolated molecules, Å, at the energy minimum)

48
C17H26N4O
N 1.8243 -2.1652 -2.7110
H -1.6602 0.0582 4.2430
C 0.6151 -1.2006 -4.4241
N -1.2128 0.0703 1.0961
C -1.9604 1.7062 -2.3252
H -1.9176 0.7907 -2.9177
H 0.8881 1.1302 1.8675
H -1.5039 2.5021 -2.9112
H 3.3106 -0.6966 -2.8296
H 2.0313 0.4687 -4.4410
N -0.5721 -1.3224 -1.3352
N -1.0348 0.1617 3.4627
C -1.6677 0.7252 2.2971
H -2.6653 -1.4786 -1.0765
C 1.8955 0.8682 5.5870
C -0.6726 -1.9517 -2.4319
H -2.7548 0.6005 2.4277
H -1.4555 1.7961 2.1902
H -0.1953 1.2906 -1.1423
H -0.8319 -2.0643 1.1814
C 0.5111 -2.2592 -3.3165
H 3.1235 1.8541 2.5958
H -3.0113 1.9589 -2.1796
C -1.7820 -1.0501 -0.5963
C 2.4254 1.4768 3.3302
H 1.1742 -0.4479 -1.0765
C 0.6276 0.4773 5.1838
H -0.3569 -0.8741 -4.7932
H 1.9020 -2.6174 -1.8111
C 2.8048 1.3751 4.6627
H -2.9508 0.6657 0.0093
C 2.2415 -0.7694 -2.6389
C -1.5923 -1.3375 0.9061
H 3.7918 1.6809 4.9773
C -1.8853 0.4361 -0.1625
C 1.1574 1.0853 2.9125
H -1.2826 2.4599 -0.4230
C -1.2484 1.5269 -0.9908
H 1.1750 -1.6237 -5.2562
H 2.1712 0.7811 6.6288
C 1.4072 -0.0815 -3.7407
H -0.0761 0.0869 5.9090
H -1.6513 -2.2756 -2.8112
H -2.5466 -1.5868 1.3882
H 0.7421 0.6333 -3.2581
O 2.0689 -0.1952 -1.3613
H 0.3568 -3.2550 -3.7380
C 0.2431 0.5857 3.8432

Structure: CC[C@H]1[C@@H](/N=C/[C@H]2CC[C@@H](O)N2)CN1CNc1ccccc1